Calculated deprotonation enthalpies (isolated molecules, 298.15 K, machine-learned potential, ±2 kJ/mol):

**CC(C)(C)C1CC(C#N)CO1**

ion formed: atom | deprotonation enthalpy (kJ/mol)
CC(C)(C)C1C[C-](C#N)CO1: C | 1538.2

**CC(C)(C)C1CC(CO)CO1**

CC(C)(C)C1CC(C[O-])CO1: O | 1545.0

**CC(C)(C)C1CC(N)CO1**

CC(C)(C)C1CC([NH-])CO1: N | 1626.6

**CC(C)(C)C1COC(C#N)C1**

CC(C)(C)C1CO[C-](C#N)C1: C | 1567.4

**CC(C)(C)C1COC(C(N)=O)C1**

CC(C)(C)C1COC(C([NH-])=O)C1: N | 1504.8
CC(C)(C)C1CO[C-](C(N)=O)C1: C | 1578.7